Computed geometry (isolated molecules, Å, at the energy minimum)

32
C15H16O
H -1.3851 1.5945 -1.1393
C 3.7389 -1.2161 -0.0766
O 2.5808 -0.8500 -0.7164
H -2.9881 -0.3839 0.6449
H -0.9856 -1.5883 0.9038
H 6.9169 -1.9669 -0.9375
H -5.2680 3.7158 -0.0496
C 0.3195 -0.3620 -0.2936
H -3.3806 2.7858 -1.4276
C 5.0598 -1.6652 1.8747
C -2.2658 1.2068 -0.6448
H -4.7980 0.6983 0.3810
H 5.1394 -1.7403 2.9499
C 1.4019 -1.1197 -0.0835
C -5.9545 1.8779 -1.0818
C -4.7310 1.5726 -0.2482
H 7.1150 -2.1729 1.5243
C -3.4116 1.8927 -0.8112
H -6.7820 1.1882 -1.0231
C -5.6466 2.7183 0.1166
H 1.3940 -2.0074 0.5384
H 0.4233 0.5102 -0.9240
C -2.1116 -0.0020 0.1386
C 6.1698 -1.9041 1.0761
C 6.0574 -1.7875 -0.3075
H -6.2644 2.6044 0.9937
H 2.9847 -1.0949 1.9323
C 3.8377 -1.3130 1.3062
C -0.9612 -0.6954 0.2896
H 4.7350 -1.3566 -1.9592
C 4.8449 -1.4465 -0.8884
H -5.7846 2.3072 -2.0579
SMILES: C(/C=C\C1CC1)=C/C=C/Oc1ccccc1

32
C15H16O
C 1.8657 1.7432 3.0225
C -2.2671 -1.7722 -2.5302
C -3.4166 -2.5550 -2.5585
C 0.0053 0.7641 1.7630
H -2.0494 -0.9673 -5.8013
H -0.6750 1.2118 2.4785
H -1.6052 -0.0595 0.7091
C -4.0677 -2.7658 -3.7651
H -0.8989 -0.5563 -3.6540
C 3.7411 2.1179 4.7336
H 0.2285 -1.8226 -2.0546
H 2.8666 4.0493 4.0833
H 3.9830 1.5802 2.6004
C -2.4314 -1.4190 -4.8968
H -4.0840 -2.3727 -5.8787
H 2.9904 1.9825 5.4977
H 2.1343 0.5771 1.3091
C -1.7712 -1.1923 -3.6918
C -0.5292 0.0415 0.7542
H -3.7784 -2.9865 -1.6366
C -3.5759 -2.2036 -4.9406
C 3.6674 3.3515 3.8898
C 0.2179 -0.6194 -0.2938
O -1.6904 -1.5766 -1.3000
C -0.3438 -1.3413 -1.2724
H 1.2958 -0.5523 -0.3131
C 3.2812 2.0161 3.2979
H 1.1471 2.1767 3.7140
H 4.5909 3.7974 3.5545
H 4.7151 1.7210 4.9738
C 1.4132 1.0075 1.9942
H -4.9594 -3.3758 -3.7882
SMILES: C(/C=C\Oc1ccccc1)=C/C=C/C1CC1

32
C15H16O
H 2.8405 5.3658 0.0738
C -0.8952 -0.1899 0.3680
H -3.0290 -4.3892 -3.7353
C -3.6001 -2.2921 -1.0558
H 5.7410 3.7304 2.7636
H -0.8771 -2.0220 -0.6470
C -1.4964 -1.2234 -0.2556
H 1.6666 3.1924 0.0131
C -3.0245 -3.4791 -1.7041
H -3.2871 -5.6876 -1.5935
C 4.1833 2.4011 2.1521
H 0.5221 1.8174 1.5342
H 4.5380 1.5565 2.7245
H -1.9527 -3.5955 -1.6486
H 1.1732 -0.8656 0.1770
H -4.7852 -4.7304 -1.2000
C 4.8470 3.6192 2.1665
C 0.5330 -0.0729 0.5441
C -2.9307 -1.3102 -0.4253
H -3.5078 -0.4970 -0.0002
H -4.6818 -2.2171 -1.1047
C 2.5431 3.3213 0.6315
C -3.8269 -4.7593 -1.6967
C 4.3646 4.6958 1.4259
H 4.8823 5.6435 1.4434
H -4.5305 -3.4392 -3.3340
C 1.0933 0.9789 1.1518
H -1.5117 0.6128 0.7612
C 3.2162 4.5403 0.6615
C 3.0300 2.2611 1.3870
O 2.4376 1.0226 1.3916
C -3.6753 -3.9886 -2.9699
SMILES: C(=C/C1CC1)/C=C/C=C/Oc1ccccc1

32
C15H16O
H -0.5578 -2.4402 -5.2323
H -0.9535 -4.4984 -3.9206
H -0.3513 -1.7322 -1.7522
H 0.6816 0.2901 2.5685
H -2.8407 -3.5114 -5.1643
C 0.4955 2.8965 2.8304
H -0.2074 4.2623 4.3195
C 0.5898 4.0363 3.6256
C -1.3735 -3.5363 -2.0270
H -0.3745 2.2594 2.8908
C -2.4965 -2.9844 -4.2877
H 3.3973 3.2035 1.1117
C 2.6966 4.5885 2.6124
H -0.5356 -1.7715 2.0724
C 0.2762 -0.4232 0.5994
H -3.2624 -2.4794 -3.7189
C 1.6849 4.8830 3.5237
C 1.5220 2.6076 1.9390
C -1.3499 -3.5811 -3.5043
C -0.4191 -1.6250 1.0047
H -1.8605 -4.3720 -1.5322
H 3.5515 5.2434 2.5216
C -0.9289 -2.5648 0.1800
H -1.0174 -1.4064 -3.8095
C -0.8565 -2.5581 -1.2671
C 2.6210 3.4526 1.8204
H 1.7495 5.7664 4.1416
C 0.7735 0.4340 1.4983
H -1.4335 -3.4128 0.6281
C -1.1359 -2.3461 -4.3264
H 0.4135 -0.1984 -0.4493
O 1.5022 1.5182 1.1039
SMILES: C(=C/C=C/C1CC1)/C=C/Oc1ccccc1

28
C13H14S
C -2.0099 -2.6274 2.5885
S -0.7999 -1.7470 1.7530
C 0.0434 -0.7033 -1.1440
C 1.0313 2.0304 0.0296
H 3.1820 1.7929 0.2031
C 2.3413 1.5619 -0.4444
H 3.6398 0.7236 -1.8323
C 2.6001 0.9224 -1.5964
C 1.6292 0.5163 -2.6163
H 0.7019 -0.5785 -0.2922
C 0.6745 1.8247 1.4864
C 0.4909 -0.1792 -2.4139
C -2.8062 -2.5967 0.4182
H 0.1765 3.8995 0.8746
H -0.3514 1.5814 1.7166
H 1.9356 3.6362 1.2662
H -1.7876 -1.4610 -1.8469
H 1.4107 1.3325 2.1049
H 1.8870 0.7649 -3.6397
C -1.1347 -1.3388 -0.9888
H 0.2151 1.9515 -0.6730
H -3.8770 -3.5835 2.0858
C -3.0192 -3.0184 1.7563
C 0.9895 3.1985 0.9831
H -3.4813 -2.8013 -0.3994
C -1.6369 -1.8942 0.2492
H -0.1321 -0.4005 -3.2736
H -1.9121 -2.8069 3.6456
SMILES: C(/C=C\C1CC1)=C/C=C/c1cccs1

35
C16H18O
H 5.6851 -0.4610 1.2259
C 0.9557 -1.1088 0.5071
H -0.7845 -1.7591 -0.4471
C 5.2691 -1.4547 1.0565
H -6.6647 2.6144 -3.9656
H -6.8415 3.4811 -1.6506
C -2.2594 0.4073 -0.4970
C 1.7710 -0.1021 1.1570
H -4.7167 1.2298 -4.6074
H -5.0797 2.9358 0.0155
H 1.3733 -2.1017 0.4100
H -2.9512 0.7207 -2.9568
C 3.0147 -0.2877 1.6375
H 5.6453 -3.4695 1.8206
O -2.9897 1.5558 -0.4016
C -0.2860 -0.9126 0.0117
C -5.9003 2.3816 -3.2389
H 3.8963 -2.8003 3.4947
H 3.2923 -2.3524 1.1280
C -4.8091 1.6013 -3.5968
H 4.6370 -1.1913 3.6094
C -3.9365 1.7830 -1.3700
H 3.5045 0.5630 2.1026
H 6.6704 -2.2763 2.6364
H 5.4256 -1.7344 0.0171
C -3.8157 1.3005 -2.6677
C 5.7053 -2.4376 2.1630
C -1.0290 0.3280 0.0228
C 3.8219 -1.5330 1.6120
H -0.6013 1.2201 0.4592
H 1.3413 0.8855 1.2667
C -5.0209 2.5715 -0.9998
C -5.9983 2.8694 -1.9379
H -2.7629 -0.4326 -0.9622
C 4.4386 -2.0334 2.9458
SMILES: C(/C=C\C1CCC1)=C/C=C/Oc1ccccc1